## Enthalpies of homolysis of CN(C)CC=CCCO, computed (gas phase, 298.15 K, from a machine-learned potential, ±2 kJ/mol)

| bond | radicals formed | enthalpy of homolysis (kJ/mol) |
| --- | --- | --- |
| C-H | CN(C)C[C]=CCCO + hydrogen atom, [H] | 452 |
| C-H | CN(C)CC=[C]CCO + hydrogen atom, [H] | 450 |
| O-H | CN(C)CC=CCC[O] + hydrogen atom, [H] | 449 |
| C-C | [CH]=CCN(C)C + [CH2]CO | 434 |
| C-O | [CH2]CC=CCN(C)C + hydroxyl radical, [OH] | 405 |
| C-H | [CH2]N(C)CC=CCCO + hydrogen atom, [H] | 397 |
| C-C | [CH2]N(C)C + [CH]=CCCO | 396 |
| C-H | CN(C)CC=CC[CH]O + hydrogen atom, [H] | 386 |
| C-H | CN(C)CC=C[CH]CO + hydrogen atom, [H] | 367 |
| C-N | methyl radical, [CH3] + C[N]CC=CCCO | 338 |
| C-H | CN(C)[CH]C=CCCO + hydrogen atom, [H] | 338 |
| C-C | [CH2]C=CCN(C)C + [CH2]O | 312 |
| C-N | C[N]C + [CH2]C=CCCO | 280 |